Hydrolysis of the C(=O)-O bond with O by substituent, calculated (gas phase, 298.15 K, ±0.03 eV):

| substituent | molecule | product | reaction enthalpy (eV) |
| --- | --- | --- | --- |
| propynyl | C=CC(NC(C)=O)OC(=O)CC#CC | C=CC(O)NC(C)=O + CC#CCC(=O)O | -0.024 |
| 2-furyl | C=CC(NC(C)=O)OC(=O)Cc1ccco1 | C=CC(O)NC(C)=O + O=C(O)Cc1ccco1 | -0.009 |
| H | C=CC(NC(C)=O)OC(C)=O | C=CC(O)NC(C)=O + CC(=O)O | -0.004 |
| carboxy | C=CC(NC(C)=O)OC(=O)CC(=O)O | C=CC(O)NC(C)=O + O=C(O)CC(=O)O | 0.002 |
| trifluoromethoxy | C=CC(NC(C)=O)OC(=O)COC(F)(F)F | C=CC(O)NC(C)=O + O=C(O)COC(F)(F)F | 0.018 |
| 4-methylphenyl | C=CC(NC(C)=O)OC(=O)Cc1ccc(C)cc1 | C=CC(O)NC(C)=O + Cc1ccc(CC(=O)O)cc1 | 0.046 |